Reaction energies, computed (gas phase, 298.15 K, ±0.5 kcal/mol)

reaction: type, reaction enthalpy (kcal/mol)
O=[N+]([O-])CC(=S)S + 3 [H][H] ⇌ NCC(=S)S + 2 O: reduction of the nitro group with hydrogen, -109.8
O=[N+]([O-])CC(=S)S + ClCl ⇌ O=[N+]([O-])C(Cl)C(=S)S + Cl: chlorination of a saturated carbon, -23.3
O=[N+]([O-])CC(=S)S + C ⇌ CC(=S)S + C[N+](=O)[O-]: exchange of groups with methane, -2.1
O=[N+]([O-])CC(=S)S + C ⇌ CC[N+](=O)[O-] + S=CS: exchange of groups with methane, 0.6
OB(O)CC=S + C ⇌ CB(O)O + CC=S: exchange of groups with methane, 3.8
OB(O)CC=S + C ⇌ C=S + CCB(O)O: exchange of groups with methane, 12.0
OB(O)CC=S + ClCl ⇌ OB(O)C(Cl)C=S + Cl: chlorination of a saturated carbon, -25.5
OC(=S)CCl + C ⇌ CC(O)=S + CCl: exchange of groups with methane, -1.0
OC(=S)CCl + ClCl ⇌ OC(=S)C(Cl)Cl + Cl: chlorination of a saturated carbon, -24.2
OC(=S)CCl + C ⇌ CCCl + OC=S: exchange of groups with methane, 3.6
OC(=S)CCl + O ⇌ OCC(O)=S + Cl: exchange of chlorine for hydroxyl, 0.7
OCC(=S)Cl + C ⇌ CCO + S=CCl: exchange of groups with methane, 9.2
OCC(=S)Cl + ClCl ⇌ OC(Cl)C(=S)Cl + Cl: chlorination of a saturated carbon, -29.3
OCC(=S)Cl ⇌ O=CC(=S)Cl + [H][H]: loss of hydrogen from the alcohol, 23.0
OCC(=S)Cl + C ⇌ CC(=S)Cl + CO: exchange of groups with methane, 6.1